Conformers of CO[C@H]1CCC(=O)[C@H](S)C1 (calculated, gas phase, atoms numbered as in the SMILES, hydrogens last, machine-learned potential, ±0.1 kcal/mol):

conformer: shape, ΔE (kcal/mol)
1: C1-O2-C3-C4 170°; C6-C8-S9-H20 -2°, 0.00
2: C1-O2-C3-C4 72°; C6-C8-S9-H20 -3°, 0.11
3: C1-O2-C3-C4 72°; C6-C8-S9-H20 178°, 1.02
4: C1-O2-C3-C4 76°; C6-C8-S9-H20 62°, 1.10
5: C1-O2-C3-C4 169°; C6-C8-S9-H20 178°, 1.12